## Heats of reaction, calculated (isolated molecules, 298.15 K, from a machine-learned potential, ±3 kJ/mol)

reaction: type, ΔH (kJ/mol), ΔG (kJ/mol)
- COc1ccc(C)[nH]1 + ClCl → COc1cc(Cl)c(C)[nH]1 + Cl: chlorination of the aromatic ring, -119, -118
- COc1ccc(C)[nH]1 + ClCl → Cc1ccc(OCCl)[nH]1 + Cl: chlorination of a saturated carbon, -124, -121
- COc1ccc(C)[nH]1 + ClCl → COc1ccc(CCl)[nH]1 + Cl: chlorination of a saturated carbon, -119, -117
- COc1ccc(C)[nH]1 + O[N+](=O)[O-] → COc1cc([N+](=O)[O-])c(C)[nH]1 + O: nitration of the aromatic ring with nitric acid, -138, -132
- COc1ccc(C)[nH]1 + O[N+](=O)[O-] → COc1[nH]c(C)cc1[N+](=O)[O-] + O: nitration of the aromatic ring with nitric acid, -123, -118
- COc1ccc(C)[nH]1 + ClCl → COc1[nH]c(C)cc1Cl + Cl: chlorination of the aromatic ring, -103, -102
- COc1ccc(C2CC2)[nH]1 + ClCl → COc1ccc(C2CC2Cl)[nH]1 + Cl: chlorination of a saturated carbon, -120, -118
- COc1ccc(C2CC2)[nH]1 + ClCl → COc1cc(Cl)c(C2CC2)[nH]1 + Cl: chlorination of the aromatic ring, -118, -116
- COc1ccc(C2CC2)[nH]1 + O[N+](=O)[O-] → COc1[nH]c(C2CC2)cc1[N+](=O)[O-] + O: nitration of the aromatic ring with nitric acid, -123, -117
- COc1ccc(C2CC2)[nH]1 + ClCl → COc1[nH]c(C2CC2)cc1Cl + Cl: chlorination of the aromatic ring, -103, -102
- COc1ccc(C2CC2)[nH]1 + [H][H] → CCCc1ccc(OC)[nH]1: opening of the three-membered ring with hydrogen, -150, -118
- COc1ccc(C2CC2)[nH]1 + ClCl → COc1ccc(C2(Cl)CC2)[nH]1 + Cl: chlorination of a saturated carbon, -125, -122
- COc1ccc(C2CC2)[nH]1 + [H][H] → COc1ccc(C(C)C)[nH]1: opening of the three-membered ring with hydrogen, -154, -121
- COc1ccc(C2CC2)[nH]1 + O[N+](=O)[O-] → COc1cc([N+](=O)[O-])c(C2CC2)[nH]1 + O: nitration of the aromatic ring with nitric acid, -134, -127
- COc1ccc(C=O)[nH]1 + OO → COc1ccc(C(=O)O)[nH]1 + O: oxidation of the C(=O)-H group with hydrogen peroxide, -359, -353
- COc1ccc(C=O)[nH]1 + C#N → COc1ccc(C(O)C#N)[nH]1: addition of hydrogen cyanide to the carbonyl group, -18, 26
- COc1ccc(C=O)[nH]1 + [H][H] → COc1ccc(CO)[nH]1: hydrogenation of the C=O bond, -40, -6
- COc1ccc(C=O)[nH]1 + NO → COc1ccc(C=NO)[nH]1 + O: oxime formation, -47, -40
- COc1ccc(C=O)[nH]1 + ClCl → COc1[nH]c(C=O)cc1Cl + Cl: chlorination of the aromatic ring, -98, -97
- COc1ccc(C=O)[nH]1 + O → COc1ccc(C(O)O)[nH]1: hydration of the carbonyl group, 5, 51
- COc1ccc(C=O)[nH]1 + ClCl → O=Cc1ccc(OCCl)[nH]1 + Cl: chlorination of a saturated carbon, -120, -117
- COc1ccc(C=O)[nH]1 + CO → COc1ccc(C(O)OC)[nH]1: addition of methanol to the carbonyl group, -16, 36
- COc1ccc(CCl)[nH]1 + ClCl → ClCOc1ccc(CCl)[nH]1 + Cl: chlorination of a saturated carbon, -123, -119
- COc1ccc(CCl)[nH]1 + ClCl → COc1ccc(C(Cl)Cl)[nH]1 + Cl: chlorination of a saturated carbon, -111, -108
- COc1ccc(CCl)[nH]1 + O[N+](=O)[O-] → COc1[nH]c(CCl)cc1[N+](=O)[O-] + O: nitration of the aromatic ring with nitric acid, -117, -111
- COc1ccc(CCl)[nH]1 + ClCl → COc1cc(Cl)c(CCl)[nH]1 + Cl: chlorination of the aromatic ring, -116, -114
- COc1ccc(CCl)[nH]1 + O[N+](=O)[O-] → COc1cc([N+](=O)[O-])c(CCl)[nH]1 + O: nitration of the aromatic ring with nitric acid, -132, -124
- COc1ccc(CCl)[nH]1 + ClCl → COc1[nH]c(CCl)cc1Cl + Cl: chlorination of the aromatic ring, -100, -99
- COc1ccc(CCl)[nH]1 + O → COc1ccc(CO)[nH]1 + Cl: exchange of chlorine for hydroxyl, 23, 25
- COc1ccc(CCl)[nH]1 + C → CCl + COc1ccc(C)[nH]1: exchange of groups with methane, 18, 12
- COc1ccc(Cl)[nH]1 + ClCl → COc1cc(Cl)c(Cl)[nH]1 + Cl: chlorination of the aromatic ring, -111, -110
- COc1ccc(Cl)[nH]1 + O[N+](=O)[O-] → COc1[nH]c(Cl)cc1[N+](=O)[O-] + O: nitration of the aromatic ring with nitric acid, -115, -109
- COc1ccc(Cl)[nH]1 + ClCl → ClCOc1ccc(Cl)[nH]1 + Cl: chlorination of a saturated carbon, -122, -119
- COc1ccc(Cl)[nH]1 + ClCl → COc1[nH]c(Cl)cc1Cl + Cl: chlorination of the aromatic ring, -100, -98
- COc1ccc(Cl)[nH]1 + O[N+](=O)[O-] → COc1cc([N+](=O)[O-])c(Cl)[nH]1 + O: nitration of the aromatic ring with nitric acid, -118, -112
- COc1ccc(N(C)C)[nH]1 + ClCl → COc1[nH]c(N(C)C)cc1Cl + Cl: chlorination of the aromatic ring, -106, -106
- COc1ccc(N(C)C)[nH]1 + ClCl → COc1cc(Cl)c(N(C)C)[nH]1 + Cl: chlorination of the aromatic ring, -116, -114
- COc1ccc(N(C)C)[nH]1 + ClCl → COc1ccc(N(C)CCl)[nH]1 + Cl: chlorination of a saturated carbon, -145, -142
- COc1ccc(N(C)C)[nH]1 + ClCl → CN(C)c1ccc(OCCl)[nH]1 + Cl: chlorination of a saturated carbon, -125, -123
- COc1ccc(N(C)C)[nH]1 + O[N+](=O)[O-] → COc1[nH]c(N(C)C)cc1[N+](=O)[O-] + O: nitration of the aromatic ring with nitric acid, -125, -119
- COc1ccc(N(C)C)[nH]1 + O[N+](=O)[O-] → COc1cc([N+](=O)[O-])c(N(C)C)[nH]1 + O: nitration of the aromatic ring with nitric acid, -134, -126
- COc1ccc(P(C)C)[nH]1 + O[N+](=O)[O-] → COc1[nH]c(P(C)C)cc1[N+](=O)[O-] + O: nitration of the aromatic ring with nitric acid, -120, -114
- COc1ccc(P(C)C)[nH]1 + ClCl → COc1ccc(P(C)CCl)[nH]1 + Cl: chlorination of a saturated carbon, -121, -118
- COc1ccc(P(C)C)[nH]1 + ClCl → COc1cc(Cl)c(P(C)C)[nH]1 + Cl: chlorination of the aromatic ring, -120, -117
- COc1ccc(P(C)C)[nH]1 + ClCl → CP(C)c1ccc(OCCl)[nH]1 + Cl: chlorination of a saturated carbon, -124, -120
- COc1ccc(P(C)C)[nH]1 + O[N+](=O)[O-] → COc1cc([N+](=O)[O-])c(P(C)C)[nH]1 + O: nitration of the aromatic ring with nitric acid, -133, -124
- COc1ccc(P(C)C)[nH]1 + ClCl → COc1[nH]c(P(C)C)cc1Cl + Cl: chlorination of the aromatic ring, -103, -101
- COc1ccc(SC)[nH]1 + ClCl → CSc1ccc(OCCl)[nH]1 + Cl: chlorination of a saturated carbon, -112, -108
- COc1ccc(SC)[nH]1 + ClCl → COc1ccc(SCCl)[nH]1 + Cl: chlorination of a saturated carbon, -118, -114
- COc1ccc(SC)[nH]1 + ClCl → COc1cc(Cl)c(SC)[nH]1 + Cl: chlorination of the aromatic ring, -116, -114
- COc1ccc(SC)[nH]1 + OO → COc1ccc(S(C)=O)[nH]1 + O: oxidation of the sulfur atom with hydrogen peroxide, -211, -203
- COc1ccc(SC)[nH]1 + ClCl → COc1[nH]c(SC)cc1Cl + Cl: chlorination of the aromatic ring, -103, -103
- COc1ccc(SC)[nH]1 + O[N+](=O)[O-] → COc1[nH]c(SC)cc1[N+](=O)[O-] + O: nitration of the aromatic ring with nitric acid, -115, -110
- COc1ccc(SC)[nH]1 + O[N+](=O)[O-] → COc1cc([N+](=O)[O-])c(SC)[nH]1 + O: nitration of the aromatic ring with nitric acid, -126, -118
- COc1ccc([N+](=O)[O-])[nH]1 + O[N+](=O)[O-] → COc1[nH]c([N+](=O)[O-])cc1[N+](=O)[O-] + O: nitration of the aromatic ring with nitric acid, -100, -95
- COc1ccc([N+](=O)[O-])[nH]1 + O[N+](=O)[O-] → COc1cc([N+](=O)[O-])c([N+](=O)[O-])[nH]1 + O: nitration of the aromatic ring with nitric acid, -80, -75
- COc1ccc([N+](=O)[O-])[nH]1 + 3 [H][H] → COc1ccc(N)[nH]1 + 2 O: reduction of the nitro group with hydrogen, -436, -426
- COc1ccc([N+](=O)[O-])[nH]1 + ClCl → COc1[nH]c([N+](=O)[O-])cc1Cl + Cl: chlorination of the aromatic ring, -96, -94
- COc1ccc([N+](=O)[O-])[nH]1 + ClCl → O=[N+]([O-])c1ccc(OCCl)[nH]1 + Cl: chlorination of a saturated carbon, -119, -116
- COc1ccc([N+](=O)[O-])[nH]1 + ClCl → COc1cc(Cl)c([N+](=O)[O-])[nH]1 + Cl: chlorination of the aromatic ring, -100, -99
- CP(C)c1ccc(C2CO2)[nH]1 + ClCl → CP(C)c1cc(Cl)c(C2CO2)[nH]1 + Cl: chlorination of the aromatic ring, -117, -115
- CP(C)c1ccc(C2CO2)[nH]1 + O[N+](=O)[O-] → CP(C)c1cc([N+](=O)[O-])c(C2CO2)[nH]1 + O: nitration of the aromatic ring with nitric acid, -134, -128
- CP(C)c1ccc(C2CO2)[nH]1 + ClCl → CP(C)c1ccc(C2OC2Cl)[nH]1 + Cl: chlorination of a saturated carbon, -128, -126
- CP(C)c1ccc(C2CO2)[nH]1 + ClCl → CP(C)c1[nH]c(C2CO2)cc1Cl + Cl: chlorination of the aromatic ring, -119, -116
- CP(C)c1ccc(C2CO2)[nH]1 + O → CP(C)c1ccc(C(O)CO)[nH]1: opening of the epoxide with water, -99, -53
- CP(C)c1ccc(C2CO2)[nH]1 + ClCl → CP(CCl)c1ccc(C2CO2)[nH]1 + Cl: chlorination of a saturated carbon, -111, -108
- CP(C)c1ccc(C2CO2)[nH]1 + O[N+](=O)[O-] → CP(C)c1[nH]c(C2CO2)cc1[N+](=O)[O-] + O: nitration of the aromatic ring with nitric acid, -131, -123
- CS(=O)(=O)c1ccc(B(O)O)[nH]1 + O[N+](=O)[O-] → CS(=O)(=O)c1cc([N+](=O)[O-])c(B(O)O)[nH]1 + O: nitration of the aromatic ring with nitric acid, -137, -128
- CS(=O)(=O)c1ccc(B(O)O)[nH]1 + O[N+](=O)[O-] → CS(=O)(=O)c1[nH]c(B(O)O)cc1[N+](=O)[O-] + O: nitration of the aromatic ring with nitric acid, -112, -104
- CS(=O)(=O)c1ccc(B(O)O)[nH]1 + ClCl → CS(=O)(=O)c1cc(Cl)c(B(O)O)[nH]1 + Cl: chlorination of the aromatic ring, -121, -118
- CS(=O)(=O)c1ccc(B(O)O)[nH]1 + ClCl → O=S(=O)(CCl)c1ccc(B(O)O)[nH]1 + Cl: chlorination of a saturated carbon, -98, -95
- CS(=O)(=O)c1ccc(B(O)O)[nH]1 + ClCl → CS(=O)(=O)c1[nH]c(B(O)O)cc1Cl + Cl: chlorination of the aromatic ring, -109, -106
- CS(=O)(=O)c1ccc(C(F)(F)F)[nH]1 + ClCl → CS(=O)(=O)c1[nH]c(C(F)(F)F)cc1Cl + Cl: chlorination of the aromatic ring, -106, -103
- CS(=O)(=O)c1ccc(C(F)(F)F)[nH]1 + ClCl → O=S(=O)(CCl)c1ccc(C(F)(F)F)[nH]1 + Cl: chlorination of a saturated carbon, -96, -93
- CS(=O)(=O)c1ccc(C(F)(F)F)[nH]1 + O[N+](=O)[O-] → CS(=O)(=O)c1cc([N+](=O)[O-])c(C(F)(F)F)[nH]1 + O: nitration of the aromatic ring with nitric acid, -98, -91
- CS(=O)(=O)c1ccc(C(F)(F)F)[nH]1 + O[N+](=O)[O-] → CS(=O)(=O)c1[nH]c(C(F)(F)F)cc1[N+](=O)[O-] + O: nitration of the aromatic ring with nitric acid, -104, -96
- CS(=O)(=O)c1ccc(C(F)(F)F)[nH]1 + C → Cc1ccc(S(C)(=O)=O)[nH]1 + FC(F)F: exchange of groups with methane, 6, -3
- CS(=O)(=O)c1ccc(C(F)(F)F)[nH]1 + ClCl → CS(=O)(=O)c1cc(Cl)c(C(F)(F)F)[nH]1 + Cl: chlorination of the aromatic ring, -103, -101